Heats of reaction (computed, gas phase, 298.15 K, ±2 kJ/mol)

| reaction | heat of reaction (kJ/mol) | ΔG (kJ/mol) |
| --- | --- | --- |
| N#CC1COCO1 + ClCl ⇌ N#CC1(Cl)COCO1 + Cl | -114.8 | -111.9 |
| N#CC1COCO1 + C ⇌ C#N + CC1COCO1 | 11.6 | 9.8 |
| N#CCC1COCO1 + ClCl ⇌ N#CCC1(Cl)COCO1 + Cl | -131.3 | -128.5 |
| N#CCC1COCO1 + C ⇌ C#N + CCC1COCO1 | 38.8 | 36.1 |
| NCC1COCO1 + ClCl ⇌ NCC1(Cl)COCO1 + Cl | -146.3 | -143.8 |
| NCC1COCO1 + ClCl ⇌ NCC1COC(Cl)O1 + Cl | -153.5 | -150.2 |
| O=C(O)CC1COCO1 + ClCl ⇌ O=C(O)CC1(Cl)COCO1 + Cl | -135.6 | -131.8 |
| O=C(O)CC1COCO1 + ClCl ⇌ O=C(O)CC1OCOC1Cl + Cl | -138.2 | -136.0 |